Calculated positions (Å), relaxed positions (Å), forces (eV/Å, ±0.009) and work on the way back, half of force times distance (eV), distorted molecules. Atoms in the order of the SMILES, hydrogens last

# N#CC/C=C\C=C/Cc1ccccc1

27
positions, relaxed positions, forces, work
N 3.364 0.458 4.653 3.524 0.386 4.711 -0.241 -0.866 -1.240 -0.024
C 3.082 -0.440 3.952 3.118 -0.458 4.035 -0.217 -1.792 1.776 0.086
C 2.547 -1.784 3.269 2.581 -1.523 3.182 1.169 20.735 -10.303 3.174
C 1.245 -1.367 2.935 1.107 -1.344 2.943 -8.655 -1.080 0.066 0.585
C 0.508 -1.261 1.706 0.511 -1.242 1.746 -0.241 -0.566 1.583 0.026
C 1.140 -1.349 0.413 1.168 -1.259 0.451 -2.128 0.981 -3.729 -0.056
C 0.501 -1.205 -0.966 0.549 -1.167 -0.739 3.357 -0.548 6.213 0.775
C -0.968 -1.027 -1.013 -0.923 -1.033 -0.983 0.393 -1.254 -2.843 -0.030
C -1.235 0.303 -1.626 -1.274 0.319 -1.563 -0.577 2.453 3.440 0.139
C -1.089 1.546 -0.823 -0.936 1.486 -0.877 1.984 -10.560 0.365 0.459
C -1.382 2.616 -1.383 -1.261 2.732 -1.396 1.385 9.702 2.157 0.632
C -2.079 2.779 -2.563 -1.928 2.829 -2.614 1.631 5.771 -1.169 0.297
C -2.243 1.703 -3.292 -2.265 1.674 -3.307 -1.572 -2.584 -4.334 0.087
C -1.767 0.427 -2.836 -1.938 0.427 -2.783 -0.570 4.287 0.600 0.065
H 3.339 -1.345 2.177 3.148 -1.536 2.255 -2.048 -2.445 2.598 0.530
H 2.760 -2.516 3.632 2.766 -2.473 3.687 4.473 -14.859 7.443 -0.101
H 0.376 -1.459 3.952 0.496 -1.299 3.834 2.850 0.546 -2.958 0.389
H -0.650 -1.160 1.711 -0.565 -1.129 1.750 2.316 0.037 0.562 0.110
H 2.195 -1.392 0.563 2.248 -1.336 0.436 0.758 -0.162 -0.902 0.073
H 1.235 -1.095 -1.779 1.167 -1.159 -1.629 -0.909 -0.197 0.160 0.049
H -1.413 -1.297 -0.048 -1.489 -1.193 -0.066 -0.182 0.397 -0.588 0.033
H -1.328 -1.680 -1.878 -1.239 -1.807 -1.686 0.105 -0.066 1.578 0.160
H -0.540 1.265 0.035 -0.405 1.415 0.064 0.451 1.084 1.259 0.130
H -0.804 3.482 -0.666 -0.995 3.628 -0.853 -2.393 -1.197 -2.504 0.375
H -2.055 3.899 -3.066 -2.181 3.799 -3.019 -0.780 -3.020 1.475 0.235
H -2.767 1.808 -4.344 -2.781 1.740 -4.255 1.178 -0.478 2.241 0.108
H -2.146 -0.401 -3.180 -2.203 -0.473 -3.324 -1.536 -4.321 -2.949 0.412

Sum of the work: 8.718 eV. Energy above the relaxed shape: 8.821 eV

# CS(=O)(=O)/C=C\OCC(F)F

19
positions, relaxed positions, forces, work
C 1.137 2.393 0.336 1.127 2.439 0.341 2.922 2.447 -2.060 0.037
S 1.387 1.058 1.247 1.334 0.945 1.257 0.684 -7.122 5.702 0.413
O 1.938 -0.003 0.424 1.970 -0.008 0.394 0.084 1.270 -0.011 -0.002
O 1.979 1.149 2.644 1.920 1.270 2.523 -1.614 1.173 -4.128 0.368
C -0.328 0.435 1.599 -0.303 0.406 1.594 0.672 0.830 -3.890 0.006
C -1.230 -0.002 0.708 -1.112 -0.054 0.639 1.356 -1.089 -1.882 0.173
O -0.757 -0.032 -0.746 -0.788 0.058 -0.668 1.938 14.038 12.249 1.079
C -1.107 -0.925 -1.401 -1.159 -1.035 -1.490 -4.137 -12.456 -10.504 1.260
C -0.122 -2.083 -1.144 -0.232 -2.205 -1.251 -4.635 -4.238 -2.296 0.636
F -0.486 -3.003 -2.197 -0.458 -3.135 -2.213 0.921 0.660 0.639 -0.036
F -0.540 -2.817 -0.037 -0.526 -2.775 -0.056 1.081 1.282 -0.222 0.037
H 2.199 2.766 0.012 2.132 2.784 0.105 -1.952 -0.557 0.564 0.087
H 0.677 3.086 0.975 0.609 3.164 0.962 -0.888 1.298 0.285 0.079
H 0.605 2.024 -0.525 0.574 2.214 -0.566 -0.430 0.314 -0.234 0.041
H -0.674 0.484 2.533 -0.588 0.402 2.633 -0.718 0.262 3.739 0.145
H -2.191 -0.575 1.007 -2.075 -0.500 0.859 1.597 1.163 -1.126 0.220
H -2.235 -1.326 -1.282 -2.188 -1.347 -1.300 2.183 0.486 -0.147 0.048
H -1.008 -0.709 -2.616 -1.058 -0.699 -2.517 -0.235 -0.393 2.750 0.140
H 0.921 -1.984 -1.231 0.820 -1.924 -1.246 1.170 0.633 0.572 -0.044

Sum of the work: 4.687 eV. Energy above the relaxed shape: 4.334 eV